Isomers (computed, gas phase, 298.15 K, from a machine-learned potential, ±0.2 kcal/mol)

C5H10BNO4:

| isomer | relative enthalpy (kcal/mol) |
| --- | --- |
| COCCC(=O)/N=C\B(O)O | 0.0 |
| COCCC(=O)/N=C/B(O)O | 1.2 |

C7H12F3NO2Si:

| isomer | relative enthalpy (kcal/mol) |
| --- | --- |
| C[Si](C)(C)/C=N/C(=O)COC(F)(F)F | 0.0 |
| C[Si](C)(C)/C=N\C(=O)COC(F)(F)F | 0.2 |

C12H22N2:

| isomer | relative enthalpy (kcal/mol) |
| --- | --- |
| C1CC[C@]23CNCC[C@@H]2CNC[C@@H]3C1 | 0.0 |
| C1CC[C@]23CNCC[C@H]2CNC[C@@H]3C1 | 0.2 |
| C1CC[C@]23CNCC[C@H]2CNC[C@H]3C1 | 4.6 |
| C1CC[C@]23CNCC[C@@H]2CNC[C@H]3C1 | 12.6 |

C13H17N:

| isomer | relative enthalpy (kcal/mol) |
| --- | --- |
| C=CCCN(C)/C=C/c1ccccc1 | 0.0 |
| C=CCCN(C)/C=C\c1ccccc1 | 4.3 |

C11H21BrN2O2:

| isomer | relative enthalpy (kcal/mol) |
| --- | --- |
| CO[C@H]1CNCN(C(C)=O)[C@@H]1[C@H](C)CCBr | 0.0 |
| CO[C@H]1CNCN(C(C)=O)[C@@H]1[C@@H](C)CCBr | 0.8 |
| CO[C@H]1CNCN(C(C)=O)[C@H]1[C@@H](C)CCBr | 3.5 |
| CO[C@H]1CNCN(C(C)=O)[C@H]1[C@H](C)CCBr | 5.2 |

C15H28N2O5S:

| isomer | relative enthalpy (kcal/mol) |
| --- | --- |
| COC(=O)[C@H]1[C@H](S)[C@H](N(C)CC(C)C)[C@](CO)([N+](=O)[O-])C[C@@H]1C | 0.0 |
| COC(=O)[C@H]1[C@H](S)[C@@H](N(C)CC(C)C)[C@@](CO)([N+](=O)[O-])C[C@@H]1C | 0.5 |
| COC(=O)[C@H]1[C@@H](S)[C@H](N(C)CC(C)C)[C@](CO)([N+](=O)[O-])C[C@H]1C | 1.6 |
| COC(=O)[C@H]1[C@H](S)[C@H](N(C)CC(C)C)[C@@](CO)([N+](=O)[O-])C[C@H]1C | 6.4 |